# Enthalpies of isomers, calculated (gas phase, 298.15 K)

## C11H10N2O2 (±3 kJ/mol)

isomer: ΔH relative to the lowest isomer listed (kJ/mol)
COC(=O)CC(=N)c1ccc(C#N)cc1: 0.0
CC#CC(=N)Cc1ccc([N+](=O)[O-])cc1: 397.2

## C8H14F3NO (±1 kJ/mol)

CN(C)[C@H]1CCC[C@@H](C(F)(F)F)O1: 0.0
CN(C)[C@H]1CCC[C@H](C(F)(F)F)O1: 4.2

## C13H20N6O (±1.3 kJ/mol)

O=C(N[C@H]1CN[C@]23CCC[C@H]2CC[C@@H]3C1)n1cnnn1: 0.0
O=C(N[C@H]1CN[C@]23CCC[C@H]2CC[C@H]3C1)n1cnnn1: 9.7
O=C(N[C@H]1CN[C@@]23CCC[C@H]2CC[C@H]3C1)n1cnnn1: 25.5
O=C(N[C@H]1CN[C@]23CCC[C@@H]2CC[C@@H]3C1)n1cnnn1: 31.9

## C9H15N (±0.8 kJ/mol)

C=CC/C=C/N(C)CC=C: 0.0
C=CC/C=C\N(C)CC=C: 13.1